Enthalpies of homolysis, calculated (isolated molecules, 298.15 K, from a machine-learned potential, ±0.5 kcal/mol)

**[N-]=[N+]=NC(=O)CB(O)O**

bond: radicals formed | enthalpy of homolysis (kcal/mol)
C-N: [N]=[N+]=[N-] + O=[C]CB(O)O | 76.5
C-C: [N-]=[N+]=N[C]=O + [CH2]B(O)O | 87.4
C-B: [CH2]C(=O)N=[N+]=[N-] + O[B]O | 100.7
B-O: [N-]=[N+]=NC(=O)C[B]O + hydroxyl radical, [OH] | 149.4
C-H: [N-]=[N+]=NC(=O)[CH]B(O)O + hydrogen atom, [H] | 93.1
O-H: [N-]=[N+]=NC(=O)CB([O])O + hydrogen atom, [H] | 116.0

**C=CCC(=C=O)CCl**

C-C: vinyl radical, [CH]=C + [CH2]C(=C=O)CCl | 91.3
C-C: allyl radical, [CH2]C=C + O=C=[C]CCl | 77.9
C-C: C=CC[C]=C=O + [CH2]Cl | 89.4
C-Cl: [CH2]C(=C=O)CC=C + chlorine atom, [Cl] | 73.9
C-H: [CH]=CCC(=C=O)CCl + hydrogen atom, [H] | 111.7
C-H: C=[C]CC(=C=O)CCl + hydrogen atom, [H] | 108.8
C-H: C=C[CH]C(=C=O)CCl + hydrogen atom, [H] | 80.7
C-H: C=CCC(=C=O)[CH]Cl + hydrogen atom, [H] | 91.0

**CC(=O)NC1CC(Br)OC1=O**

C-C: methyl radical, [CH3] + O=[C]NC1CC(Br)OC1=O | 90.0
C-N: acetyl radical, C[C]=O + [NH]C1CC(Br)OC1=O | 96.5
C-N: CC([NH])=O + O=C1[CH]CC(Br)O1 | 91.0
C-Br: CC(=O)NC1C[CH]OC1=O + bromine atom, [Br] | 68.4
C-H: [CH2]C(=O)NC1CC(Br)OC1=O + hydrogen atom, [H] | 100.1
N-H: CC(=O)[N]C1CC(Br)OC1=O + hydrogen atom, [H] | 108.2
C-H: CC(=O)N[C]1CC(Br)OC1=O + hydrogen atom, [H] | 84.1
C-H: CC(=O)NC1[CH]C(Br)OC1=O + hydrogen atom, [H] | 99.5
C-H: CC(=O)NC1C[C](Br)OC1=O + hydrogen atom, [H] | 98.5

**CC(=O)Oc1ccc2cc(C(C)(C)C)oc2c1**

C-C: methyl radical, [CH3] + CC(C)(C)c1cc2ccc(O[C]=O)cc2o1 | 92.8
C-O: acetyl radical, C[C]=O + CC(C)(C)c1cc2ccc([O])cc2o1 | 71.8
C-O: CC([O])=O + CC(C)(C)c1cc2cc[c]cc2o1 | 99.7
C-C: CC(=O)Oc1ccc2c[c]oc2c1 + tert-butyl radical, C[C](C)C | 110.5
C-C: C[C](C)c1cc2ccc(OC(C)=O)cc2o1 + methyl radical, [CH3] | 72.8
C-H: [CH2]C(=O)Oc1ccc2cc(C(C)(C)C)oc2c1 + hydrogen atom, [H] | 98.5
C-H: CC(=O)Oc1[c]cc2cc(C(C)(C)C)oc2c1 + hydrogen atom, [H] | 114.4
C-H: CC(=O)Oc1c[c]c2cc(C(C)(C)C)oc2c1 + hydrogen atom, [H] | 113.6
C-H: CC(=O)Oc1ccc2[c]c(C(C)(C)C)oc2c1 + hydrogen atom, [H] | 119.8
C-H: [CH2]C(C)(C)c1cc2ccc(OC(C)=O)cc2o1 + hydrogen atom, [H] | 102.9
C-H: CC(=O)Oc1[c]c2oc(C(C)(C)C)cc2cc1 + hydrogen atom, [H] | 115.4

**O=c1ccoc(B(O)O)c1**

C-B: O=c1c[c]occ1 + O[B]O | 119.2
B-O: O=c1ccoc([B]O)c1 + hydroxyl radical, [OH] | 151.5
C-H: O=c1[c]coc(B(O)O)c1 + hydrogen atom, [H] | 116.2
C-H: O=c1c[c]oc(B(O)O)c1 + hydrogen atom, [H] | 112.1
O-H: [O]B(O)c1cc(=O)cco1 + hydrogen atom, [H] | 118.3
C-H: O=c1[c]c(B(O)O)occ1 + hydrogen atom, [H] | 116.3

**C1=CC(c2ccco2)C=CC1**

C-C: [CH]1C=CCC=C1 + [c]1ccco1 | 86.4
C-H: [C]1=CC(c2ccco2)C=CC1 + hydrogen atom, [H] | 109.7
C-H: [C]1=CCC=CC1c1ccco1 + hydrogen atom, [H] | 110.7
C-H: C1=C[C](c2ccco2)C=CC1 + hydrogen atom, [H] | 66.2
C-H: [c]1ccoc1C1C=CCC=C1 + hydrogen atom, [H] | 119.9
C-H: [c]1coc(C2C=CCC=C2)c1 + hydrogen atom, [H] | 119.7
C-H: [c]1ccc(C2C=CCC=C2)o1 + hydrogen atom, [H] | 119.6
C-H: [CH]1C=CC(c2ccco2)C=C1 + hydrogen atom, [H] | 76.3